Computed geometry of CP(C)[C@@H]1C=C(C(C)(C)C)C1, C10H19P (isolated molecules, Å, at the energy minimum)

30
C10H19P
C -2.780 0.928 -2.630
H 2.268 1.977 0.554
H -1.260 -1.441 0.923
C 0.154 0.259 0.669
H -1.505 -0.126 2.091
C -1.299 -1.374 -2.085
H 1.880 -1.691 -0.120
H -2.509 1.268 0.350
H 2.607 0.150 3.049
H 0.906 -0.292 3.220
H -3.484 1.693 -2.306
C -1.806 0.526 -0.038
H -3.147 0.511 -3.568
H 3.537 0.767 0.773
H 1.223 -2.102 1.468
H 0.003 1.763 -0.968
P -2.685 -0.404 -1.366
H -0.961 -2.128 -1.375
C 1.913 -1.442 0.941
H -1.667 -1.894 -2.970
H -1.808 1.390 -2.809
C -1.168 -0.365 1.082
H 2.920 -1.640 1.311
C 1.545 0.027 1.166
H 1.350 1.379 2.856
H 2.501 0.709 -0.656
C 1.603 0.336 2.665
H -0.451 -0.748 -2.365
C -0.401 1.038 -0.274
C 2.520 0.925 0.413

Rotational constants (GHz): 1.928, 0.492, 0.487